## Reaction energies (computed, isolated molecules, 298.15 K, ±0.9 kcal/mol)

reaction: type, reaction enthalpy (kcal/mol), ΔG (kcal/mol)
Cc1ccc(C=COCc2ccccc2)cc1 + bromine (BrBr) ⇌ Cc1ccc(C(Br)C(Br)OCc2ccccc2)cc1: addition of bromine to the C=C bond, -27.5, -15.6
Cc1ccc(C=COCc2ccccc2)cc1 + nitric acid (O[N+](=O)[O-]) ⇌ Cc1ccc(C=COCc2ccc([N+](=O)[O-])cc2)cc1 + water (O): nitration of the aromatic ring with nitric acid, -30.4, -28.8
Cc1ccc(C=COCc2ccccc2)cc1 + hydrogen bromide (Br) ⇌ Cc1ccc(CC(Br)OCc2ccccc2)cc1: addition of hydrogen bromide to the C=C bond, -18.8, -7.7
Cc1ccc(C=COCc2ccccc2)cc1 + chlorine (ClCl) ⇌ ClCc1ccc(C=COCc2ccccc2)cc1 + hydrogen chloride (Cl): chlorination of a saturated carbon, -27.5, -26.2
Cc1ccc(COC=CC(=O)O)cc1 + water (O) ⇌ Cc1ccc(COC(O)CC(=O)O)cc1: addition of water to the C=C bond, -13.9, -2.3
Cc1ccc(COC=CC(=O)O)cc1 + chlorine (ClCl) ⇌ Cc1ccc(COC=CC(=O)O)cc1Cl + hydrogen chloride (Cl): chlorination of the aromatic ring, -29.9, -29.0
Cc1ccc(COC=CC(=O)O)cc1 + hydrogen ([H][H]) ⇌ Cc1ccc(COCCC(=O)O)cc1: hydrogenation of the C=C bond, -23.0, -14.6
Cc1ccc(COC=CC(=O)O)cc1 + 1,3-butadiene (C=CC=C) ⇌ Cc1ccc(COC2CC=CCC2C(=O)O)cc1: Diels-Alder reaction with 1,3-butadiene, -35.2, -20.4